# Bond dissociation enthalpy by substituent (calculated, isolated molecules, 298.15 K, machine-learned potential, ±0.5 kcal/mol)

| substituent | molecule | product | bond dissociation enthalpy (kcal/mol) |
| --- | --- | --- | --- |
| ethynyl | C#CCNC(=O)NCC#C | C#C[CH]NC(=O)NCC#C + [H] | 82.2 |
| phenyl | C#CCNC(=O)NCc1ccccc1 | C#CCNC(=O)N[CH]c1ccccc1 + [H] | 82.8 |
| carboxy | C#CCNC(=O)NCC(=O)O | C#CCNC(=O)N[CH]C(=O)O + [H] | 83.1 |
| methoxycarbonyl | C#CCNC(=O)NCC(=O)OC | C#CCNC(=O)N[CH]C(=O)OC + [H] | 83.6 |
| cyano | C#CCNC(=O)NCC#N | C#CCNC(=O)N[CH]C#N + [H] | 84.6 |
| amino | C#CCNC(=O)NCN | C#CCNC(=O)N[CH]N + [H] | 92.2 |
| aminomethyl | C#CCNC(=O)NCCN | C#CCNC(=O)N[CH]CN + [H] | 92.9 |
| acetamido | C#CCNC(=O)NCNC(C)=O | C#CCNC(=O)N[CH]NC(C)=O + [H] | 93.6 |
| trifluoromethyl | C#CCNC(=O)NCC(F)(F)F | C#CCNC(=O)N[CH]C(F)(F)F + [H] | 94.6 |
| methoxy | C#CCNC(=O)NCOC | C#CCNC(=O)N[CH]OC + [H] | 95.9 |
| chloro | C#CCNC(=O)NCCl | C#CCNC(=O)N[CH]Cl + [H] | 96.0 |
| fluoro | C#CCNC(=O)NCF | C#CCNC(=O)N[CH]F + [H] | 99.0 |

| substituent | molecule | product | bond dissociation enthalpy (kcal/mol) |
| --- | --- | --- | --- |
| aminomethyl | CCC(CN)NC(=O)c1ccccc1 | CCC(CN)NC(=O)c1cc[c]cc1 + [H] | 112.7 |
| tert-butyl | CCC(NC(=O)c1ccccc1)C(C)(C)C | CCC(NC(=O)c1cc[c]cc1)C(C)(C)C + [H] | 112.8 |
| phenyl | CCC(NC(=O)c1ccccc1)c1ccccc1 | CCC(NC(=O)c1cc[c]cc1)c1ccccc1 + [H] | 112.8 |
| dimethylamino | CCC(NC(=O)c1ccccc1)N(C)C | CCC(NC(=O)c1cc[c]cc1)N(C)C + [H] | 112.8 |
| methyl | CCC(C)NC(=O)c1ccccc1 | CCC(C)NC(=O)c1cc[c]cc1 + [H] | 112.8 |
| vinyl | C=CC(CC)NC(=O)c1ccccc1 | C=CC(CC)NC(=O)c1cc[c]cc1 + [H] | 112.8 |
| methoxycarbonyl | CCC(NC(=O)c1ccccc1)C(=O)OC | CCC(NC(=O)c1cc[c]cc1)C(=O)OC + [H] | 112.8 |
| carboxy | CCC(NC(=O)c1ccccc1)C(=O)O | CCC(NC(=O)c1cc[c]cc1)C(=O)O + [H] | 112.9 |
| hydroxymethyl | CCC(CO)NC(=O)c1ccccc1 | CCC(CO)NC(=O)c1cc[c]cc1 + [H] | 112.9 |
| bromo | CCC(Br)NC(=O)c1ccccc1 | CCC(Br)NC(=O)c1cc[c]cc1 + [H] | 113.0 |
| cyano | CCC(C#N)NC(=O)c1ccccc1 | CCC(C#N)NC(=O)c1cc[c]cc1 + [H] | 113.0 |
| mercapto | CCC(S)NC(=O)c1ccccc1 | CCC(S)NC(=O)c1cc[c]cc1 + [H] | 113.0 |

| substituent | molecule | product | bond dissociation enthalpy (kcal/mol) |
| --- | --- | --- | --- |
| formyl | benzaldehyde, O=Cc1ccccc1 | O=Cc1cc[c]cc1 + [H] | 112.8 |
| hydroxymethyl | benzyl alcohol, OCc1ccccc1 | OCc1cc[c]cc1 + [H] | 112.9 |
| isopropyl | isopropylbenzene, CC(C)c1ccccc1 | CC(C)c1cc[c]cc1 + [H] | 112.9 |
| methyl | toluene, Cc1ccccc1 | Cc1cc[c]cc1 + [H] | 112.9 |
| tert-butyl | tert-butylbenzene, CC(C)(C)c1ccccc1 | CC(C)(C)c1cc[c]cc1 + [H] | 112.9 |
| vinyl | styrene, C=Cc1ccccc1 | C=Cc1cc[c]cc1 + [H] | 113.0 |
| phenyl | biphenyl, c1ccc(-c2ccccc2)cc1 | [c]1ccc(-c2ccccc2)cc1 + [H] | 113.0 |
| cyclopropyl | cyclopropylbenzene, c1ccc(C2CC2)cc1 | [c]1ccc(C2CC2)cc1 + [H] | 113.0 |
| trifluoromethyl | trifluoromethylbenzene, FC(F)(F)c1ccccc1 | FC(F)(F)c1cc[c]cc1 + [H] | 113.1 |
| acetoxy | phenyl acetate, CC(=O)Oc1ccccc1 | CC(=O)Oc1cc[c]cc1 + [H] | 113.4 |
| amino | aniline, Nc1ccccc1 | Nc1cc[c]cc1 + [H] | 113.6 |
| dimethylamino | dimethylaminobenzene, CN(C)c1ccccc1 | CN(C)c1cc[c]cc1 + [H] | 113.7 |